# Vibrations (computed, isolated molecules, harmonic)

## CC(=O)N(C(F)(F)F)[C@]1(C(=O)NC2CC2)C[C@H]2CCCOC[C@@H]2C1, C16H23F3N2O3

Harmonic vibrations (cm^-1): 26, 34, 44, 55, 62, 72, 84, 106, 117, 126, 142, 152, 180, 204, 212, 226, 237, 246, 277, 284, 316, 346, 366, 371, 374, 388, 415, 432, 451, 474, 498, 509, 535, 549, 591, 606, 618, 637, 657, 676, 726, 760, 769, 783, 819, 832, 842, 848, 877, 892, 912, 918, 940, 946, 981, 1005, 1019, 1031, 1034, 1044, 1057, 1064, 1066, 1075, 1076, 1099, 1110, 1121, 1124, 1127, 1161, 1164, 1171, 1188, 1199, 1207, 1215, 1232, 1238, 1259, 1265, 1280, 1283, 1294, 1320, 1330, 1332, 1337, 1340, 1357, 1372, 1378, 1394, 1401, 1404, 1408, 1412, 1412, 1424, 1468, 1478, 1482, 1488, 1497, 1502, 1503, 1511, 1514, 1515, 1568, 1737, 1746, 2989, 3010, 3022, 3024, 3028, 3031, 3040, 3066, 3072, 3073, 3080, 3084, 3086, 3148, 3149, 3151, 3152, 3158, 3163, 3178, 3241, 3256, 3539
Zero-point energy: 1024 kJ/mol
Entropy at 298.15 K (vibrations below 60 cm^-1 counted as 60): 660.4 J/(mol K)
Rotational constants (GHz): 0.330, 0.176, 0.151

## CC(=O)N(C(F)(F)F)[C@]1(C(=O)NC2CC2)C[C@@H]2CCCOC[C@H]2C1, C16H23F3N2O3

Harmonic vibrations (cm^-1): 21, 35, 40, 52, 62, 72, 82, 96, 114, 124, 161, 165, 188, 203, 210, 221, 240, 272, 278, 286, 309, 354, 357, 363, 382, 388, 415, 430, 438, 473, 487, 531, 543, 550, 589, 598, 617, 640, 655, 670, 722, 765, 772, 787, 821, 828, 836, 849, 875, 886, 910, 917, 936, 952, 988, 1005, 1016, 1030, 1034, 1047, 1053, 1058, 1065, 1076, 1084, 1092, 1106, 1122, 1126, 1136, 1162, 1165, 1171, 1192, 1198, 1209, 1214, 1234, 1242, 1248, 1264, 1281, 1289, 1295, 1322, 1328, 1329, 1334, 1345, 1353, 1365, 1376, 1394, 1397, 1402, 1407, 1412, 1416, 1422, 1468, 1477, 1480, 1487, 1492, 1498, 1503, 1509, 1514, 1515, 1573, 1734, 1748, 2984, 3004, 3009, 3031, 3032, 3038, 3058, 3068, 3072, 3072, 3078, 3081, 3086, 3132, 3149, 3154, 3156, 3162, 3170, 3174, 3239, 3253, 3536
Zero-point energy: 1023 kJ/mol
Entropy at 298.15 K (vibrations below 60 cm^-1 counted as 60): 659.6 J/(mol K)
Rotational constants (GHz): 0.301, 0.194, 0.149

## CC(=O)N(C(F)(F)F)[C@]1(C(=O)NC2CC2)C[C@@H]2CCCOC[C@@H]2C1, C16H23F3N2O3

Harmonic vibrations (cm^-1): 27, 30, 43, 50, 63, 73, 86, 112, 115, 128, 150, 167, 175, 199, 215, 226, 247, 252, 260, 304, 306, 348, 360, 367, 384, 390, 401, 421, 452, 478, 517, 537, 558, 584, 592, 613, 618, 641, 649, 663, 731, 765, 769, 795, 814, 826, 838, 846, 875, 883, 889, 911, 939, 952, 993, 1004, 1012, 1021, 1026, 1038, 1055, 1060, 1066, 1069, 1075, 1078, 1099, 1113, 1127, 1131, 1156, 1170, 1178, 1185, 1199, 1206, 1227, 1234, 1245, 1252, 1260, 1277, 1282, 1294, 1308, 1315, 1328, 1341, 1351, 1368, 1372, 1375, 1392, 1398, 1408, 1410, 1411, 1417, 1423, 1468, 1480, 1486, 1488, 1494, 1495, 1503, 1512, 1514, 1520, 1567, 1739, 1749, 2994, 2998, 3027, 3037, 3045, 3050, 3060, 3064, 3072, 3073, 3077, 3082, 3098, 3146, 3151, 3151, 3156, 3157, 3161, 3180, 3241, 3256, 3540
Zero-point energy: 1024 kJ/mol
Entropy at 298.15 K (vibrations below 60 cm^-1 counted as 60): 657.8 J/(mol K)
Rotational constants (GHz): 0.339, 0.178, 0.151